**Tautomers, calculated (gas phase, 298.15 K, machine-learned potential, ±0.019 eV)**

tautomer A: tautomer B | ΔH (A to B) (eV) | ΔG (A to B) (eV)
C=Cc1coc(S)n1: C=Cc1coc(=S)[nH]1 | -0.088 | -0.076
CC(C)CC(N)=O: CC(C)C=C(N)O | 1.062 | 1.078
CC(C)CC(N)=O: CC(C)CC(=N)O | 0.527 | 0.552
CC(=O)NCC=NCN(C)C: CC(O)=NCC=NCN(C)C | 0.533 | 0.601
CC(=O)NCC=NCN(C)C: C=C(O)NCC=NCN(C)C | 1.114 | 1.187
CN(C)COC(=O)NCC(F)(F)F: CN(C)COC(O)=NCC(F)(F)F | 0.786 | 0.778